Geometry (computed, isolated molecules, Å, at the energy minimum)

23
C9H12FN
H -0.4484 1.8662 -0.7087
C -3.2078 1.7811 -0.8167
N -0.8809 1.0784 -0.2614
H 3.9015 -0.4187 0.4052
H 2.2278 -0.9355 2.2085
C 2.1107 -0.4001 -0.8525
C -2.4193 -0.3883 0.3534
C 1.9720 -1.1150 1.1673
H 2.4877 0.3836 -1.5065
H -3.3731 -0.8577 0.5240
H -4.2185 1.4328 -0.6171
C -0.2011 0.0378 0.3168
C -2.2316 0.8269 -0.2584
C 3.0980 -1.0919 0.1109
H -3.0837 2.7853 -0.4107
H 3.5246 -2.0428 -0.1971
C 1.2796 0.0249 0.3916
C -1.1396 -0.8856 0.7205
H 1.5542 -1.1282 -1.4411
F -3.0615 1.9027 -2.2033
H 1.6489 0.9877 0.7546
H -0.9300 -1.8105 1.2287
H 1.3907 -2.0331 1.0919
SMILES: FCc1ccc(C2CCC2)[nH]1